## Calculated conformers of NS(=O)(=O)c1cccc(S)c1 (gas phase, atoms numbered as in the SMILES, hydrogens last, machine-learned potential, ±0.1 kcal/mol)

{"conformer": "1", "shape": "H12-N1-S2-O3 180°; N1-S2-C5-C6 87°; C8-C9-S10-H17 176°", "delta_e_kcal_per_mol": 0.00}
{"conformer": "2", "shape": "H12-N1-S2-O3 -1°; N1-S2-C5-C6 -92°; C8-C9-S10-H17 -178°", "delta_e_kcal_per_mol": 0.05}
{"conformer": "3", "shape": "H12-N1-S2-O3 -180°; N1-S2-C5-C6 90°; C8-C9-S10-H17 1°", "delta_e_kcal_per_mol": 0.22}
{"conformer": "4", "shape": "H12-N1-S2-O3 133°; N1-S2-C5-C6 93°; C8-C9-S10-H17 0°", "delta_e_kcal_per_mol": 0.26}